Enthalpies of isomers (computed, isolated molecules, 298.15 K):

C14H17F3N2O3S (±1.4 kJ/mol):

isomer,relative enthalpy (kJ/mol)
O=S(=O)(Cc1ccnnc1C(F)(F)F)[C@@H]1CCC[C@H]2OCC[C@@H]12,0
O=S(=O)(Cc1ccnnc1C(F)(F)F)[C@@H]1CCC[C@@H]2OCC[C@@H]21,6
O=S(=O)(Cc1ccnnc1C(F)(F)F)[C@@H]1CCC[C@@H]2OCC[C@H]21,7
O=S(=O)(Cc1ccnnc1C(F)(F)F)[C@@H]1CCC[C@H]2OCC[C@H]12,23

C9H10Si (±1.9 kJ/mol):

isomer,relative enthalpy (kJ/mol)
[SiH3]C=C=Cc1ccccc1,0
C#C[C@@H]([SiH3])c1ccccc1,29
C#CCc1ccc([SiH3])cc1,36

C7H11FO (±0.8 kJ/mol):

isomer,relative enthalpy (kJ/mol)
CC/C=C/C(=O)CCF,0
CC/C=C\C(=O)CCF,9

C17H14N2O (±4 kJ/mol):

isomer,relative enthalpy (kJ/mol)
Nc1ccc(C(=O)Nc2ccccc2)c2ccccc12,0
CCc1ccc(C(=O)c2cccc3nnccc23)cc1,165
C=Cc1ccc(CC(=O)c2ccccc2)c2n[nH]cc12,169

C9H16O4S2 (±1 kJ/mol):

isomer,relative enthalpy (kJ/mol)
C=CO[C@@H]([C@H]1CCCO[C@H]1S)S(C)(=O)=O,0
C=CO[C@@H]([C@H]1CCCO[C@@H]1S)S(C)(=O)=O,2
C=CO[C@@H]([C@@H]1CCCO[C@@H]1S)S(C)(=O)=O,3
C=CO[C@@H]([C@@H]1CCCO[C@H]1S)S(C)(=O)=O,4

C12H12FN11 (±1.4 kJ/mol):

isomer,relative enthalpy (kJ/mol)
C[C@@H](CNN)c1cnnc(/C=N/c2nnc3nc(F)nnc3n2)c1,0
C[C@@H](CNN)c1cnnc(/C=N\c2nnc3nc(F)nnc3n2)c1,7

C6H10O4 (±1.9 kJ/mol):

isomer,relative enthalpy (kJ/mol)
O=C[C@@H](CCCO)C(=O)O,0
O=C(O)[C@@H]1COC[C@H]1CO,11
COCCC(=O)CC(=O)O,17
CO/C(O)=C/C(=O)CCO,36
COCC(=O)/C=C/C(O)O,140

C4H7NO2S (±1.5 kJ/mol):

isomer,relative enthalpy (kJ/mol)
NC(=O)/C=C(\O)CS,0
NCC(=O)C(=O)CS,104
CS[C@@H]1CN1C(=O)O,112
CS/C=N/OC(C)=O,190